## Reaction enthalpies from bond strengths (calculated, gas phase, 298.15 K, bond dissociation enthalpies in kJ/mol, ±2 kJ/mol)

CC(CC#N)CN(C)C + hydrogen fluoride, F -> CC(F)CN(C)C + acetonitrile, CC#N; broken C-C in CC(CC#N)CN(C)C 349.4, F-H in hydrogen fluoride, F 570.3; formed C-F in CC(F)CN(C)C 476.0, C-H in acetonitrile, CC#N 403.1; ΔH 919.7 - 879.1 = 40.6 kJ/mol

CC(CC=O)CC(N)=O + hydrogen sulfide, S -> methanethiol, CS + NC(=O)CCCC=O; broken C-C in CC(CC=O)CC(N)=O 366.6, S-H in hydrogen sulfide, S 380.5; formed C-S in methanethiol, CS 311.1, C-H in NC(=O)CCCC=O 410.5; ΔH 747.1 - 721.6 = 25.5 kJ/mol

CC(CCN)CC(=O)O + hydrogen peroxide, OO -> water, O + NCCC(CO)CC(=O)O; broken H-C in CC(CCN)CC(=O)O 426.4, O-O in hydrogen peroxide, OO 209.5; formed H-O in water, O 496.4, C-O in NCCC(CO)CC(=O)O 406.2; ΔH 635.9 - 902.6 = -266.7 kJ/mol

CC(CCN)C[N+](=O)[O-] + chlorine, ClCl -> chloromethane, CCl + NCCC(Cl)C[N+](=O)[O-]; broken C-C in CC(CCN)C[N+](=O)[O-] 370.2, Cl-Cl in chlorine, ClCl 242.0; formed C-Cl in chloromethane, CCl 349.7, C-Cl in NCCC(Cl)C[N+](=O)[O-] 346.7; ΔH 612.2 - 696.4 = -84.2 kJ/mol

CC(CCO)CC(=O)O + bromine, BrBr -> CC(Br)CC(=O)O + OCCBr; broken C-C in CC(CCO)CC(=O)O 370.9, Br-Br in bromine, BrBr 192.5; formed C-Br in CC(Br)CC(=O)O 294.9, C-Br in OCCBr 302.7; ΔH 563.4 - 597.6 = -34.2 kJ/mol

CC(CCO)CCO + chloromethane, CCl -> CC(O)CC(C)CCO + hydrogen chloride, Cl; broken C-H in CC(CCO)CCO 401.3, C-Cl in chloromethane, CCl 349.7; formed C-C in CC(O)CC(C)CCO 362.7, H-Cl in hydrogen chloride, Cl 431.1; ΔH 751.0 - 793.8 = -42.8 kJ/mol

CC(CCO)CN(C)C + bromine, BrBr -> CN(C)CC(Br)CCO + bromomethane, CBr; broken C-C in CC(CCO)CN(C)C 363.5, Br-Br in bromine, BrBr 192.5; formed C-Br in CN(C)CC(Br)CCO 281.5, C-Br in bromomethane, CBr 293.5; ΔH 556.0 - 575.0 = -19.0 kJ/mol